**Geometry and vibrations, computed (isolated molecules, Å, at the energy minimum)**

C[C@@H](CCc1ccccc1)S(C)(=O)=O, C11H16O2S

30
C[C@@H](CCc1ccccc1)S(C)(=O)=O C11H16O2S
C -2.1724 2.3879 0.1618
C -2.3531 0.1266 -1.4331
C -1.7329 1.1578 0.6436
C -1.3071 -1.3127 0.3505
S 1.7617 -0.7665 1.6039
H -3.2081 1.4224 -2.9129
C -1.8186 0.0126 -0.1483
O 2.3277 -2.0689 1.8182
C 3.0719 0.4198 1.6898
C 2.3181 -0.9519 -1.0573
H 2.7109 1.3808 1.3324
C 1.1760 -0.6788 -0.0867
H 2.7475 -1.9352 -0.8705
C -2.7007 2.4898 -1.1198
H -2.0215 -2.0973 0.0947
H 3.3184 0.4846 2.7471
C 0.0400 -1.6901 -0.2774
H 3.1077 -0.2061 -0.9907
H 1.9280 -0.9310 -2.0735
H -2.1052 3.2651 0.7905
H -2.4350 -0.7566 -2.0553
C -2.7912 1.3534 -1.9178
H -0.0954 -1.7922 -1.3567
H 3.9294 0.0741 1.1224
H -1.2193 -1.2889 1.4340
H 0.3682 -2.6631 0.0939
H -1.3142 1.0779 1.6384
O 0.7194 -0.2961 2.4754
H -3.0459 3.4439 -1.4923
H 0.7957 0.3387 -0.2039

Frequencies (harmonic, cm-1): 27, 34, 53, 74, 143, 179, 191, 199, 233, 243, 308, 328, 343, 369, 380, 413, 465, 501, 514, 529, 584, 628, 654, 714, 763, 775, 780, 846, 866, 908, 940, 964, 971, 990, 993, 1003, 1007, 1019, 1051, 1066, 1094, 1115, 1135, 1166, 1173, 1187, 1200, 1235, 1249, 1308, 1332, 1334, 1349, 1361, 1365, 1388, 1391, 1416, 1461, 1467, 1485, 1487, 1500, 1507, 1513, 1533, 1631, 1653, 3034, 3048, 3052, 3060, 3063, 3083, 3126, 3128, 3134, 3161, 3164, 3178, 3184, 3186, 3194, 3205
Zero-point energy: 664.4 kJ/mol
Entropy at 298.15 K (vibrations below 60 cm^-1 counted as 60): 495.5 J/(mol K)
Rotational constants (GHz): 1.209, 0.361, 0.339

C[C@@H](CCc1ccccc1)[N+](=O)[O-], C10H13NO2

26
C[C@@H](CCc1ccccc1)[N+](=O)[O-] C10H13NO2
H 0.0666 -1.4179 -0.2189
H 2.1988 -2.4802 0.5978
C -1.5051 1.4917 2.4478
C 0.7137 1.2419 -0.6259
H -3.5957 1.0201 2.6011
H -1.8345 0.5059 -1.2691
H 1.9321 0.0133 0.6614
C 1.9497 -2.4607 -0.4613
N 0.6590 -1.3021 -2.1895
H 1.2760 2.1574 -0.4379
C 1.0203 -1.2926 -0.7251
H -3.8012 0.3948 0.2146
C 1.6464 0.0502 -0.3919
H 0.4094 1.2708 -1.6741
H -1.4088 1.7727 3.4873
C -2.8496 0.7208 0.6102
C -2.7346 1.0707 1.9502
C -0.5038 1.2062 0.2600
H 1.4765 -3.4056 -0.7215
C -0.4005 1.5573 1.6075
O -0.5103 -1.5008 -2.4857
O 1.5600 -1.1075 -2.9908
H 2.8659 -2.3513 -1.0376
H 0.5523 1.8932 1.9988
H 2.5581 0.1638 -0.9789
C -1.7407 0.7882 -0.2284

Frequencies (harmonic, cm-1): 26, 35, 66, 67, 128, 183, 228, 263, 288, 315, 363, 411, 436, 498, 529, 574, 629, 643, 712, 741, 764, 784, 834, 862, 892, 915, 937, 982, 990, 1006, 1013, 1021, 1051, 1073, 1113, 1135, 1158, 1172, 1192, 1202, 1233, 1270, 1326, 1342, 1349, 1363, 1380, 1394, 1408, 1426, 1476, 1488, 1498, 1500, 1511, 1534, 1608, 1632, 1654, 3044, 3047, 3053, 3090, 3101, 3121, 3136, 3146, 3163, 3178, 3187, 3196, 3208
Zero-point energy: 570.0 kJ/mol
Entropy at 298.15 K (vibrations below 60 cm^-1 counted as 60): 461.2 J/(mol K)
Rotational constants (GHz): 1.552, 0.474, 0.433

C[C@@H](CCl)S(C)(=O)=O, C4H9ClO2S

17
C[C@@H](CCl)S(C)(=O)=O C4H9ClO2S
H -1.5165 0.0574 1.1655
H 2.4035 -0.4366 1.7097
O 1.0913 -2.1536 -0.0375
H 0.3336 1.4379 -1.8419
Cl -0.5458 2.4385 0.0907
C -0.4830 -0.2105 -0.7181
H -0.5801 -0.8439 -1.6068
C 1.4384 -0.0360 1.4071
H -1.4554 -1.6204 0.5872
C -0.5280 1.2213 -1.2194
C -1.5615 -0.5810 0.2859
H -1.4436 1.3756 -1.7836
H -2.5421 -0.4503 -0.1701
S 1.1560 -0.7284 -0.1913
O 2.0978 -0.1450 -1.1039
H 1.4709 1.0458 1.3356
H 0.6644 -0.3706 2.0910

Frequencies (harmonic, cm-1): 46, 98, 194, 199, 220, 234, 246, 304, 326, 409, 452, 494, 577, 629, 725, 797, 895, 933, 975, 979, 1030, 1100, 1143, 1168, 1227, 1304, 1322, 1343, 1356, 1368, 1418, 1457, 1465, 1480, 1507, 1513, 3034, 3053, 3068, 3096, 3129, 3148, 3167, 3169, 3193
Zero-point energy: 352.9 kJ/mol
Entropy at 298.15 K (vibrations below 60 cm^-1 counted as 60): 400.2 J/(mol K)
Rotational constants (GHz): 2.306, 1.040, 0.950